Computed tautomers (gas phase, 298.15 K, from a machine-learned potential, ±0.5 kcal/mol):

tautomer A: tautomer B; ΔH (A to B) (kcal/mol); ΔG (A to B) (kcal/mol)
- CC(=O)CCPOc1ccccc1: C=C(O)CCPOc1ccccc1; 12.2; 12.9
- CC(=O)CCPOc1ccccc1: CC(O)=CCPOc1ccccc1; 7.6; 8.4
- CC(=O)CPCC1CO1: CC(O)=CPCC1CO1; 8.2; 8.1
- CC(=O)CPCC1CO1: C=C(O)CPCC1CO1; 13.5; 13.5